Calculated bonds broken and formed (gas phase, 298.15 K, bond dissociation enthalpies in kJ/mol, ±2 kJ/mol)

C#CCC(=O)OCC(F)(F)F + [H][H] (hydrogen) -> C#C (acetylene) + CC(=O)OCC(F)(F)F
Broken: C-C in C#CCC(=O)OCC(F)(F)F 496, H-H in [H][H] (hydrogen) 435
Formed: C-H in C#C (acetylene) 557, C-H in CC(=O)OCC(F)(F)F 414
ΔH = 931 - 971 = -40 kJ/mol